Calculated conformers of C=C=CCCCl (gas phase, atoms numbered as in the SMILES, hydrogens last, machine-learned potential, ±0.004 eV)

conformer: shape | relative energy (eV)
- 1: C2-C3-C4-C5 1°; C3-C4-C5-Cl6 -180° | 0.000
- 2: C2-C3-C4-C5 118°; C3-C4-C5-Cl6 64° | 0.002

13
C=C=CCCCl conformer 1, 0.000 eV
C -1.7192 1.3045 -1.1084
C -0.4733 1.0060 -0.8458
C 0.7713 0.7039 -0.5794
C 1.2074 -0.3977 0.3512
C 0.0383 -1.1457 0.9505
Cl 0.6157 -2.4338 2.0442
H -2.2420 0.8405 -1.9334
H -2.2558 2.0294 -0.5118
H 1.5543 1.2828 -1.0557
H 1.8166 0.0241 1.1525
H 1.8472 -1.0976 -0.1886
H -0.5641 -1.6258 0.1853
H -0.5964 -0.4906 1.5394

13
C=C=CCCCl conformer 2, 0.002 eV
C 0.6347 -1.6830 2.1173
C 0.6739 -1.0043 1.0000
C 0.7021 -0.3338 -0.1224
C -0.5350 0.0489 -0.8863
C -0.7182 1.5505 -1.0015
Cl 0.6065 2.2998 -1.9430
H 0.5653 -1.1801 3.0719
H 0.6761 -2.7634 2.1140
H 1.6577 -0.0218 -0.5273
H -1.4128 -0.3590 -0.3831
H -0.4988 -0.3774 -1.8904
H -0.7129 2.0282 -0.0262
H -1.6385 1.7953 -1.5230